Proton affinities of SC=CCl, computed (gas phase, 298.15 K, from a machine-learned potential, ±0.4 kcal/mol):

ion formed: atom; proton affinity (kcal/mol)
[SH2+]C=CCl: S; 179.1